Vibrations of NC(=O)[C@@H]1CCCCc2c(S)nnnc2C1, C10H14N4OS (computed, isolated molecules, harmonic):

Harmonic vibrations (cm^-1): 41, 62, 80, 117, 153, 186, 197, 223, 237, 290, 311, 320, 333, 374, 400, 427, 455, 462, 510, 523, 543, 570, 582, 636, 655, 702, 738, 786, 802, 825, 839, 868, 890, 922, 934, 936, 959, 1018, 1032, 1055, 1069, 1115, 1128, 1136, 1155, 1172, 1208, 1225, 1246, 1273, 1279, 1314, 1321, 1337, 1352, 1371, 1380, 1391, 1394, 1398, 1407, 1487, 1491, 1496, 1504, 1517, 1562, 1580, 1664, 1746, 2705, 3018, 3027, 3031, 3046, 3051, 3072, 3075, 3080, 3092, 3106, 3119, 3481, 3675
Zero-point energy: 6.589 eV
Entropy at 298.15 K (vibrations below 60 cm^-1 counted as 60): 494.7 J/(mol K)
Rotational constants (GHz): 0.802, 0.361, 0.278